Computed geometry (isolated molecules, Å, at the energy minimum)

C/C(=C\CC#N)CO, C6H9NO

Rotational constants (GHz): 3.924, 0.950, 0.882

17
C/C(=C\CC#N)CO C6H9NO
C 1.627 0.001 -0.374
C 0.271 0.517 -0.001
C -0.899 -0.052 -0.310
C -1.091 -1.306 -1.117
C -1.719 -2.365 -0.321
N -2.216 -3.188 0.321
C 0.273 1.789 0.803
O 0.942 1.633 2.047
H 2.083 0.650 -1.124
H 1.612 -1.012 -0.764
H 2.274 0.021 0.501
H -1.811 0.417 0.040
H -1.738 -1.107 -1.973
H -0.149 -1.685 -1.507
H 0.830 2.564 0.275
H -0.750 2.144 0.948
H 0.460 0.979 2.558

C/C(=C/CC#N)N(C)C, C7H12N2

Rotational constants (GHz): 2.716, 0.999, 0.861

21
C/C(=C/CC#N)N(C)C C7H12N2
C 0.156 1.010 -1.857
C 0.356 0.152 -0.641
C 0.921 -1.058 -0.724
C 1.172 -1.932 0.471
C 0.219 -3.042 0.558
N -0.548 -3.906 0.614
N -0.114 0.628 0.619
C -0.038 2.069 0.789
C -1.452 0.137 0.934
H 0.466 0.478 -2.752
H -0.894 1.289 -1.965
H 0.730 1.934 -1.794
H 1.207 -1.442 -1.695
H 2.176 -2.357 0.435
H 1.082 -1.330 1.376
H 0.971 2.416 0.575
H -0.744 2.621 0.154
H -0.264 2.305 1.827
H -1.706 0.432 1.951
H -1.481 -0.948 0.870
H -2.216 0.545 0.257

C/C(=C\CC#N)N(C)C, C7H12N2

Rotational constants (GHz): 3.022, 0.913, 0.811

21
C/C(=C\CC#N)N(C)C C7H12N2
C -0.853 0.297 1.424
C 0.097 0.158 0.268
C 0.132 1.056 -0.735
C -0.732 2.294 -0.776
C -2.156 1.988 -0.958
N -3.275 1.724 -1.081
N 0.965 -0.934 0.337
C 0.374 -2.202 0.739
C 1.893 -1.093 -0.760
H -1.735 -0.330 1.292
H -0.363 0.015 2.354
H -1.201 1.321 1.521
H 0.786 0.912 -1.580
H -0.424 2.932 -1.603
H -0.638 2.893 0.131
H 1.173 -2.909 0.953
H -0.264 -2.626 -0.046
H -0.220 -2.083 1.639
H 2.494 -0.193 -0.871
H 2.557 -1.925 -0.535
H 1.389 -1.298 -1.714